# Conformers, computed (gas phase, atoms numbered as in the SMILES, hydrogens last, from a machine-learned potential, ±0.1 kcal/mol)

## C=C[C@H](C=O)c1ccco1

conformer: shape | ΔE (kcal/mol)
- 1: C1-C2-C3-C4 129°; C2-C3-C4-O5 -2°; C2-C3-C6-C7 86° | 0.00
- 2: C1-C2-C3-C4 121°; C2-C3-C4-O5 94°; C2-C3-C6-C7 -112° | 0.11

## CC(C)(C)O/N=C/c1cnccn1

- 1: C1-C2-O5-N6 180°; C2-O5-N6-C7 -180°; N6-C7-C8-C9 0° | 0.00
- 2: C1-C2-O5-N6 61°; C2-O5-N6-C7 180°; N6-C7-C8-C9 179° | 2.94

## CC(C)(C)O/N=C\c1cnccn1

- 1: C1-C2-O5-N6 62°; C2-O5-N6-C7 180°; N6-C7-C8-C9 0° | 0.00
- 2: C1-C2-O5-N6 -62°; C2-O5-N6-C7 177°; N6-C7-C8-C9 2° | 0.03

## C#C[C@H](Br)Cc1ccc(C#N)cc1

- 1: C2-C3-C5-C6 -65°; C3-C5-C6-C7 -84° | 0.00
- 2: C2-C3-C5-C6 -173°; C3-C5-C6-C7 -101° | 0.22
- 3: C2-C3-C5-C6 59°; C3-C5-C6-C7 -85° | 0.29

## CC(=O)C[C@H](NC(C)=O)c1ccccc1

- 1: C1-C2-C4-C5 163°; C2-C4-C5-N6 62°; C4-C5-N6-C7 115°; C5-N6-C7-C8 -179°; C4-C5-C10-C11 170°; hydrogen bond N6-H···O3 2.21 Å | 0.00
- 2: C1-C2-C4-C5 -168°; C2-C4-C5-N6 -168°; C4-C5-N6-C7 72°; C5-N6-C7-C8 173°; C4-C5-C10-C11 -111° | 0.32
- 3: C1-C2-C4-C5 -168°; C2-C4-C5-N6 -168°; C4-C5-N6-C7 72°; C5-N6-C7-C8 171°; C4-C5-C10-C11 -113° | 0.34
- 4: C1-C2-C4-C5 49°; C2-C4-C5-N6 -176°; C4-C5-N6-C7 77°; C5-N6-C7-C8 -179°; C4-C5-C10-C11 17° | 0.71
- 5: C1-C2-C4-C5 154°; C2-C4-C5-N6 -52°; C4-C5-N6-C7 -36°; C5-N6-C7-C8 173°; C4-C5-C10-C11 70° | 0.73

## CS(=O)(=O)[C@]1(S)CC[C@](S)(CO)C1

- 1: C1-S2-C5-S6 -59°; S2-C5-S6-H17 -58°; C8-C9-S10-H22 -59°; C8-C9-C11-O12 -175°; C9-C11-O12-H25 -56° | 0.00
- 2: C1-S2-C5-S6 -60°; S2-C5-S6-H17 -56°; C8-C9-S10-H22 -60°; C8-C9-C11-O12 -176°; C9-C11-O12-H25 -55° | 0.47
- 3: C1-S2-C5-S6 -60°; S2-C5-S6-H17 -57°; C8-C9-S10-H22 154°; C8-C9-C11-O12 -180°; C9-C11-O12-H25 -69° | 0.81
- 4: C1-S2-C5-S6 -59°; S2-C5-S6-H17 -57°; C8-C9-S10-H22 -48°; C8-C9-C11-O12 66°; C9-C11-O12-H25 71° | 1.22
- 5: C1-S2-C5-S6 -58°; S2-C5-S6-H17 -59°; C8-C9-S10-H22 -73°; C8-C9-C11-O12 62°; C9-C11-O12-H25 173° | 1.73